# Calculated geometry (gas phase, Å, at the energy minimum)

22
C10H10OS
C -0.1339 -1.1695 -0.6179
H 2.4316 -1.5084 0.7421
C -0.2754 3.9858 0.1305
C 0.0537 -2.4951 -0.4792
C -0.9411 1.7766 -0.7804
H -0.9045 0.8863 1.1881
C -0.7354 1.7613 0.5796
H -0.1528 3.2137 2.1419
H 0.4406 -0.4829 -0.0094
C -0.3510 3.0239 1.0987
C 1.0063 -3.0999 0.4708
H 1.2043 -1.6043 1.9993
O 1.1021 -4.3118 0.5423
H -1.9960 1.0162 -2.5064
H -0.0083 5.0226 0.2427
H -0.5104 -3.2045 -1.0728
H -1.4872 -1.2775 -2.2970
S -0.6754 3.3617 -1.4085
C -1.3657 0.7129 -1.6793
C 1.8434 -2.1985 1.3460
H 2.5041 -2.8137 1.9479
C -1.0491 -0.5953 -1.5789
SMILES: CC(=O)/C=C/C=C\c1cccs1